**Geometry of N[C@@H](C(=O)NCCO)c1ccco1, C8H12N2O3, computed (isolated molecules, Å, at the energy minimum)**

Rotational constants (GHz): 1.869, 0.409, 0.373

25
N[C@@H](C(=O)NCCO)c1ccco1
C -0.252 2.119 2.944
N -0.273 1.313 0.572
C -0.876 -3.054 -1.976
O 0.153 1.027 3.731
H -0.355 1.791 -0.313
H -0.875 2.747 3.581
H 0.603 2.721 2.615
C -0.169 -2.625 -3.045
H 2.116 -0.435 -0.621
H -0.896 -2.207 0.120
H -0.087 -2.957 -4.063
H -1.747 0.913 2.003
N 1.019 1.025 -1.734
H -1.549 -3.892 -1.953
H 1.835 1.611 -1.619
O 0.683 -0.529 1.502
O 0.583 -1.536 -2.715
C 0.479 0.207 0.541
C -0.547 -2.170 -0.896
H -1.665 2.570 1.393
H 0.449 0.333 3.124
C 0.335 -1.274 -1.399
C 1.088 -0.118 -0.823
H 1.017 0.699 -2.691
C -1.068 1.721 1.720